Reaction enthalpies from bond strengths (calculated, isolated molecules, 298.15 K, bond dissociation enthalpies in kJ/mol, from a machine-learned potential, ±2 kJ/mol)

CC([SiH3])OS(C)(=O)=O + hydrogen fluoride (F) → CC(F)[SiH3] + CS(=O)(=O)O; broken C-O in CC([SiH3])OS(C)(=O)=O 342.7, F-H in hydrogen fluoride (F) 570.3; formed C-F in CC(F)[SiH3] 442.9, O-H in CS(=O)(=O)O 452.1; ΔH 913.0 - 895.0 = 18.0 kJ/mol

O=COCCO + water (O) → formic acid (O=CO) + ethylene glycol (OCCO); broken C-O in O=COCCO 416.6, O-H in water (O) 496.4; formed C-O in formic acid (O=CO) 456.8, O-H in ethylene glycol (OCCO) 441.6; ΔH 913.0 - 898.4 = 14.6 kJ/mol

C#CCn1cncn1 + hydrogen sulfide (S) → mercaptoacetylene (C#CS) + Cn1cncn1; broken C-C in C#CCn1cncn1 487.0, S-H in hydrogen sulfide (S) 380.5; formed C-S in mercaptoacetylene (C#CS) 449.8, C-H in Cn1cncn1 399.6; ΔH 867.5 - 849.4 = 18.1 kJ/mol

COCNc1cccc(-c2ccccc2)c1 + methane (C) → COCNc1cccc(C)c1 + benzene (c1ccccc1); broken C-C in COCNc1cccc(-c2ccccc2)c1 493.7, C-H in methane (C) 438.0; formed C-C in COCNc1cccc(C)c1 430.6, C-H in benzene (c1ccccc1) 471.0; ΔH 931.7 - 901.6 = 30.1 kJ/mol